# Proton affinities of NNC1CCOC1O, computed (gas phase, 298.15 K, ±1.9 kJ/mol)

ion formed: atom, proton affinity (kJ/mol)
- N[NH2+]C1CCOC1O: N, 924
- [NH3+]NC1CCOC1O: N, 917